Reaction enthalpies from bond strengths, computed (isolated molecules, 298.15 K, bond dissociation enthalpies in kJ/mol, from a machine-learned potential, ±1.9 kJ/mol):

O=C(O)CCCO + BrBr → O=C(O)CBr + OCCBr: ΔH -4.0 kJ/mol
  broken: C-C in O=C(O)CCCO 365.8, Br-Br in BrBr 192.5
  formed: C-Br in O=C(O)CBr 259.6, C-Br in OCCBr 302.7

CC(Cl)CCC=O + [H][H] → CCCCC=O + Cl: ΔH -47.0 kJ/mol
  broken: C-Cl in CC(Cl)CCC=O 361.3, H-H in [H][H] 435.4
  formed: C-H in CCCCC=O 412.6, Cl-H in Cl 431.1

FCC1C=CCC1 + Br → FCC1C=CC(Br)C1 + [H][H]: ΔH 45.0 kJ/mol
  broken: C-H in FCC1C=CCC1 352.9, Br-H in Br 364.7
  formed: C-Br in FCC1C=CC(Br)C1 237.2, H-H in [H][H] 435.4

CC(CS)C(N)=O + OO → NC(=O)C(CO)CS + O: ΔH -263.6 kJ/mol
  broken: C-H in CC(CS)C(N)=O 425.6, O-O in OO 209.5
  formed: C-O in NC(=O)C(CO)CS 402.3, H-O in O 496.4

NCC(=O)C=O + F → O=CF + NCC=O: ΔH -6.4 kJ/mol
  broken: C-C in NCC(=O)C=O 299.1, F-H in F 570.3
  formed: C-F in O=CF 504.0, C-H in NCC=O 371.8

NCC(O)CN + Cl → NCC(O)C(N)Cl + [H][H]: ΔH 41.1 kJ/mol
  broken: C-H in NCC(O)CN 385.2, Cl-H in Cl 431.1
  formed: C-Cl in NCC(O)C(N)Cl 339.8, H-H in [H][H] 435.4